## Calculated enthalpies of isomers (isolated molecules, 298.15 K)

### C5H10BNO5 (±2 kJ/mol)

| isomer | relative enthalpy (kJ/mol) |
| --- | --- |
| O=C(O)[C@H]1CNCO[C@H]1B(O)O | 73 |
| NCCC(=O)OC(=O)CB(O)O | 45 |
| NC(=O)[C@H](O)CC(=O)CB(O)O | 11 |
| CN(CC(=O)O)C(=O)CB(O)O | 0 |

### C13H20N4O2 (±1.2 kJ/mol)

| isomer | relative enthalpy (kJ/mol) |
| --- | --- |
| COC(=O)c1ccc(N(C)[C@H]2CC[C@H]2N(C)C)nn1 | 9 |
| COC(=O)c1ccc(N(C)[C@H]2CC[C@@H]2N(C)C)nn1 | 0 |

### C12H15NO (±1 kJ/mol)

| isomer | relative enthalpy (kJ/mol) |
| --- | --- |
| OCC/N=C\C=C/Cc1ccccc1 | 20 |
| OCC/N=C\C=C\Cc1ccccc1 | 9 |
| OCC/N=C/C=C\Cc1ccccc1 | 8 |
| OCC/N=C/C=C/Cc1ccccc1 | 0 |

### C17H21N3O4 (±4 kJ/mol)

| isomer | relative enthalpy (kJ/mol) |
| --- | --- |
| O=[N+]([O-])C#Cc1cc(O)ccc1NC[C@H]1CO[C@@H]2CNCC[C@H]2C1 | 496 |
| OC[C@H]1CCOO[C@@H](OC[C@@H]2CNc3c2nnc2ccccc32)C1 | 362 |
| CCOCOc1nccnc1COc1ccc(C)c(NC(C)=O)c1 | 34 |
| O=C(O[C@]12CCC[C@H]1[C@H]1COCN[C@H]1N2)[C@@H]1Cc2cnccc2O1 | 17 |
| CC(=O)Nc1coc([C@](N)(O)c2cc(C(C)(C)C)ncc2C=O)c1 | 0 |

### C2H7NOSi (±0.6 kJ/mol)

| isomer | relative enthalpy (kJ/mol) |
| --- | --- |
| C/[N+]([O-])=C\[SiH3] | 16 |
| C/[N+]([O-])=C/[SiH3] | 0 |

### C11H13BrClNO5S (±1.3 kJ/mol)

| isomer | relative enthalpy (kJ/mol) |
| --- | --- |
| CS(=O)(=O)[C@H]1C[C@@H]2O[C@@](Br)(C#CCl)C[C@H]2[C@H](/C=N/O)O1 | 23 |
| CS(=O)(=O)[C@H]1C[C@H]2O[C@](Br)(C#CCl)C[C@@H]2[C@H](/C=N/O)O1 | 21 |
| CS(=O)(=O)[C@H]1C[C@H]2O[C@@](Br)(C#CCl)C[C@@H]2[C@@H](/C=N/O)O1 | 10 |
| CS(=O)(=O)[C@H]1C[C@H]2O[C@@](Br)(C#CCl)C[C@H]2[C@@H](/C=N/O)O1 | 0 |